**Proton affinities, computed (isolated molecules, 298.15 K, ±0.02 eV)**

CC(=O)NCC(C)(C)[N+](=O)[O-]

ion formed                       atom  proton affinity (eV)
CC(=[OH+])NCC(C)(C)[N+](=O)[O-]  O     9.217

CC(C)c1cccc(C(=O)O)n1

ion formed                 atom  proton affinity (eV)
CC(C)c1cccc(C(=O)O)[nH+]1  N     9.727
CC(C)c1cccc(C(O)=[OH+])n1  O     8.895

CC(C)c1nc(CO)co1

ion formed            atom  proton affinity (eV)
CC(C)c1[nH+]c(CO)co1  N     9.692

COc1coc(O)n1

ion formed         atom  proton affinity (eV)
COc1coc(O)[nH+]1   N     9.290
C[OH+]c1coc(O)n1   O     7.814
COc1coc([OH2+])n1  O     6.858

CCCC(=O)CCl

ion formed       atom  proton affinity (eV)
CCCC(=[OH+])CCl  O     8.493

CSc1nc(C(C)=O)cc(C(C)C)n1

ion formed                     atom  proton affinity (eV)
CSc1nc(C(C)C)cc(C(C)=O)[nH+]1  N     9.706
CSc1nc(C(C)=O)cc(C(C)C)[nH+]1  N     9.594
CSc1nc(C(C)=[OH+])cc(C(C)C)n1  O     8.983
C[SH+]c1nc(C(C)=O)cc(C(C)C)n1  S     8.475

O=C(NC12CCCCC1CCC2)C1CCCCC1

ion formed                       atom  proton affinity (eV)
[OH+]=C(NC12CCCCC1CCC2)C1CCCCC1  O     9.744

CS(=O)(=O)c1cccc(S(=O)(=O)NCCN)c1

ion formed                              atom  proton affinity (eV)
CS(=O)(=O)c1cccc(S(=O)(=O)NCC[NH3+])c1  N     9.869
CS(=O)(=[OH+])c1cccc(S(=O)(=O)NCCN)c1   O     8.526

Cc1ccc2c(C=O)c[nH]c2c1

ion formed                  atom  proton affinity (eV)
Cc1ccc2c(C=[OH+])c[nH]c2c1  O     9.448